Isomers, computed (gas phase, 298.15 K, from a machine-learned potential, ±1.1 kJ/mol)

C8H7NO2

isomer,relative enthalpy (kJ/mol)
C#CCOC(=O)/C=C\CC#N,5.9
C#CCOC(=O)/C=C/CC#N,0.0

C14H16ClNO2

isomer,relative enthalpy (kJ/mol)
O=C(Cc1cccc(Cl)c1)[C@H]1NC[C@@H]2CCO[C@H]21,55.6
O=C(Cc1cccc(Cl)c1)[C@H]1NC[C@H]2CCO[C@@H]21,52.6
O=C(Cc1cccc(Cl)c1)[C@H]1NC[C@@H]2CCO[C@@H]21,0.6
O=C(Cc1cccc(Cl)c1)[C@H]1NC[C@H]2CCO[C@H]21,0.0

C11H11NO2

isomer,relative enthalpy (kJ/mol)
O=[N+]([O-])/C=C(\c1ccccc1)C1CC1,6.5
O=[N+]([O-])/C=C(/c1ccccc1)C1CC1,0.0

C10H15OP

isomer,relative enthalpy (kJ/mol)
C=C/C=C(/CC=C)C(=O)P(C)C,10.3
C=C/C=C(\CC=C)C(=O)P(C)C,0.0

C11H12O4S

isomer,relative enthalpy (kJ/mol)
CS(=O)(=O)/C=C\C(=O)OCc1ccccc1,11.9
CS(=O)(=O)/C=C/C(=O)OCc1ccccc1,0.0

C5H13NO2

isomer,relative enthalpy (kJ/mol)
CO[C@H](O)CN(C)C,96.6
COC[C@H](CN)CO,92.9
CCCOCOCN,79.5
CO[C@](C)(O)N(C)C,70.7
C[C@H](O)[C@H](O)N(C)C,57.6
CC(C)[C@](N)(O)CO,0.0

C16H21N3O5

isomer,relative enthalpy (kJ/mol)
CCO[C@H](C(=O)OC)N(C)c1cc(N)cnc1[C@H](O)c1ccoc1,5.5
CCO[C@H](C(=O)OC)N(C)c1cc(N)cnc1[C@@H](O)c1ccoc1,0.0

C7H8O2

isomer,relative enthalpy (kJ/mol)
CC#C[C@H](O)/C=C/C=O,166.2
C#CC[C@H](O)/C=C/C=O,165.0
C#C/C=C/C(=O)CCO,145.3
C#C/C=C(/O)CC(C)=O,107.3
O=CCCc1ccco1,0.0